Distorted molecules, calculated positions (Å) and forces (eV/Å, ±0.009). Atoms in the order of the SMILES, hydrogens last

CC(C)(C)/C=C/C=C\C=C/c1cccs1

Energy above the relaxed shape: 8.56 eV

Positions:
C1 -4.25 1.68 0.66
C2 -3.49 0.36 0.94
C3 -2.79 0.39 2.40
C4 -4.51 -0.83 0.63
C5 -2.53 0.30 -0.15
C6 -1.08 0.07 -0.08
C7 -0.19 -0.15 -1.19
C8 1.17 -0.28 -1.09
C9 1.90 -0.42 0.02
C10 3.25 -0.39 0.24
C11 4.23 -0.48 -0.85
C12 5.58 -0.63 -0.56
C13 6.55 -0.53 -1.68
C14 5.61 -0.02 -2.62
S15 4.15 0.20 -2.38
H16 -5.02 1.69 1.66
H17 -4.72 1.72 -0.20
H18 -3.39 2.61 0.88
H19 -3.66 0.38 3.05
H20 -2.26 1.05 2.47
H21 -2.34 -0.78 2.48
H22 -5.01 -0.77 -0.34
H23 -3.96 -1.71 0.87
H24 -5.28 -0.53 1.41
H25 -2.70 0.28 -1.15
H26 -0.74 -0.15 0.89
H27 -0.75 0.09 -2.05
H28 1.67 -0.30 -2.07
H29 1.52 -0.59 1.05
H30 3.68 -0.76 1.17
H31 6.03 -0.97 0.28
H32 7.42 -0.76 -1.61
H33 6.14 0.24 -3.78

Forces:
C1 3.14 1.64 9.25
C2 0.01 0.65 -1.44
C3 -11.94 -17.15 -3.78
C4 -0.12 2.57 2.95
C5 7.50 -1.35 1.82
C6 -4.02 -0.30 0.63
C7 -1.00 1.26 1.57
C8 -2.25 0.22 -4.34
C9 2.83 -0.40 5.94
C10 -0.04 -1.67 -2.21
C11 1.34 1.20 2.92
C12 1.48 -0.76 -3.51
C13 -16.05 3.80 0.91
C14 13.49 -0.57 -6.88
S15 -7.93 1.06 0.26
H16 1.54 0.59 -2.88
H17 -2.20 0.40 -4.16
H18 -2.79 -2.40 -0.94
H19 0.44 0.35 0.40
H20 10.58 12.55 1.62
H21 -0.58 3.47 0.14
H22 0.59 -0.10 0.01
H23 -0.41 -0.82 -0.19
H24 0.33 -1.32 -0.77
H25 -2.13 0.37 -3.26
H26 0.76 0.11 1.27
H27 0.45 -0.30 -1.54
H28 0.02 0.01 0.48
H29 -1.16 0.25 -0.98
H30 -0.41 0.59 -0.01
H31 0.47 -1.04 3.41
H32 10.13 -2.30 0.05
H33 -2.09 -0.61 3.26

Bond to hydrogen, length, relaxed length, force on H away from its neighbour:
C1–H16 1.26 1.09 -3.22
C1–H17 0.98 1.09 4.72
C1–H18 1.29 1.08 -3.76
C3–H19 1.09 1.09 -0.12
C3–H20 0.85 1.10 16.49
C3–H21 1.26 1.09 -3.43
C4–H22 1.09 1.09 -0.28
C4–H23 1.07 1.09 0.42
C4–H24 1.14 1.09 -1.10
C5–H25 1.01 1.09 3.56
C6–H26 1.05 1.08 1.39
C7–H27 1.05 1.09 0.95
C8–H28 1.10 1.08 -0.42
C9–H29 1.11 1.08 -0.55
C10–H30 1.09 1.09 -0.37
C12–H31 1.01 1.08 3.39
C13–H32 0.90 1.08 10.35
C14–H33 1.30 1.08 -3.88

C=C/C=C(\CC=C)C(=O)S

Energy above the relaxed shape: 1.16 eV

Positions:
C1 1.91 -0.25 -2.55
C2 1.41 -0.04 -1.35
C3 0.29 -0.82 -0.95
C4 -0.25 -0.74 0.27
C5 0.12 0.28 1.39
C6 -0.67 1.47 1.36
C7 -0.13 2.68 1.13
C8 -1.42 -1.62 0.61
O9 -2.07 -1.48 1.59
S10 -1.97 -2.82 -0.60
H11 1.58 -0.94 -3.26
H12 2.73 0.42 -2.94
H13 1.80 0.72 -0.79
H14 -0.06 -1.60 -1.70
H15 0.06 -0.35 2.27
H16 1.27 0.51 1.31
H17 -1.71 1.30 1.63
H18 0.82 2.78 1.03
H19 -0.86 3.54 1.20
H20 -3.03 -3.17 0.22

Forces:
C1 2.88 2.47 -1.48
C2 -1.27 -1.64 -1.48
C3 -0.27 -1.18 -0.03
C4 -0.83 0.05 0.72
C5 3.78 -2.89 -1.31
C6 -0.41 1.72 0.40
C7 -7.88 -0.60 1.35
C8 0.84 0.56 -1.68
O9 -0.90 0.34 2.22
S10 -0.64 -0.57 0.30
H11 -0.79 -1.27 -0.73
H12 -0.90 -0.96 0.62
H13 0.84 1.86 1.76
H14 0.35 1.03 1.02
H15 -0.38 0.47 0.50
H16 -2.16 -0.32 -0.01
H17 -0.10 0.47 -0.32
H18 5.70 0.90 -0.84
H19 1.32 -0.68 -0.30
H20 0.85 0.24 -0.71

Bond to hydrogen, length, relaxed length, force on H away from its neighbour:
C1–H11 1.04 1.08 1.59
C1–H12 1.13 1.08 -1.44
C2–H13 1.02 1.09 2.67
C3–H14 1.14 1.08 -1.49
C5–H15 1.08 1.09 0.15
C5–H16 1.18 1.09 -2.18
C6–H17 1.09 1.08 -0.06
C7–H18 0.96 1.08 5.82
C7–H19 1.13 1.08 -1.39
S10–H20 1.39 1.34 -1.13

O=C(CCCO)O/N=C/S

Energy above the relaxed shape: 0.57 eV

Positions:
O1 -1.17 -0.63 -0.68
C2 0.00 -0.26 -0.47
C3 0.92 -0.76 0.54
C4 0.19 -1.54 1.67
C5 -0.51 -0.66 2.70
O6 -1.29 0.33 2.06
O7 0.59 0.59 -1.28
N8 -0.15 1.04 -2.37
C9 0.53 1.93 -3.01
S10 -0.19 2.74 -4.37
H11 1.45 0.12 0.96
H12 1.66 -1.37 0.10
H13 0.96 -2.18 2.18
H14 -0.49 -2.21 1.23
H15 0.27 -0.11 3.25
H16 -1.04 -1.24 3.37
H17 -1.80 -0.09 1.37
H18 1.47 2.18 -2.73
H19 -1.32 2.09 -4.37

Forces:
O1 2.71 0.59 1.12
C2 -5.00 -1.57 -1.88
C3 -0.24 0.90 2.78
C4 1.72 -0.04 0.30
C5 2.07 1.61 -1.76
O6 -0.30 0.07 0.24
O7 2.24 1.21 -0.32
N8 -0.47 0.65 -0.80
C9 -3.66 -1.72 -0.19
S10 1.14 0.61 -0.15
H11 -0.21 -0.52 -0.15
H12 0.80 -0.75 -0.72
H13 -0.55 0.53 -0.19
H14 -0.86 -0.68 -0.56
H15 -0.36 -0.16 -0.02
H16 -1.28 -1.16 1.35
H17 0.04 -0.01 -0.01
H18 2.96 1.02 0.75
H19 -0.74 -0.58 0.22

Bond to hydrogen, length, relaxed length, force on H away from its neighbour:
C3–H11 1.11 1.09 -0.57
C3–H12 1.06 1.09 1.29
C4–H13 1.12 1.09 -0.77
C4–H14 1.05 1.09 1.22
C5–H15 1.10 1.09 -0.34
C5–H16 1.03 1.10 2.18
O6–H17 0.96 0.96 -0.01
C9–H18 1.01 1.09 3.21
S10–H19 1.30 1.34 0.93

O=P(O)(O)O/C=C\F

Energy above the relaxed shape: 1.40 eV

Positions:
O1 -1.16 -1.41 -0.94
P2 -0.14 -1.39 -0.07
O3 1.06 -2.21 -0.37
O4 -0.38 -1.48 1.46
O5 0.62 0.09 -0.19
C6 -0.19 1.19 -0.33
C7 0.24 2.40 0.07
F8 1.38 2.65 0.68
H9 1.26 -2.39 -1.23
H10 -1.24 -1.98 1.64
H11 -1.19 1.17 -0.78
H12 -0.38 3.37 -0.06

Forces:
O1 -9.55 -1.12 -6.99
P2 7.87 5.19 5.77
O3 1.81 -2.00 3.75
O4 -2.36 -1.75 0.90
O5 -1.19 -0.70 0.29
C6 0.33 1.32 0.41
C7 -2.24 1.51 -0.54
F8 0.86 -0.22 0.24
H9 0.81 -0.72 -3.77
H10 1.99 1.16 -0.20
H11 0.66 -0.59 0.08
H12 1.03 -2.06 0.07

Bond to hydrogen, length, relaxed length, force on H away from its neighbour:
O3–H9 0.90 0.96 3.92
O4–H10 1.01 0.96 -2.30
C6–H11 1.10 1.09 -0.62
C7–H12 1.16 1.07 -2.28

NCCC(=S)CF

Energy above the relaxed shape: 0.16 eV

Positions:
N1 1.53 0.11 0.90
C2 1.10 0.59 -0.39
C3 -0.34 1.00 -0.32
C4 -1.24 -0.04 0.36
S5 -2.13 0.19 1.70
C6 -1.19 -1.44 -0.26
F7 -1.00 -1.32 -1.66
H8 1.44 0.85 1.59
H9 2.55 -0.17 0.85
H10 1.18 -0.28 -1.09
H11 1.69 1.39 -0.80
H12 -0.46 1.91 0.31
H13 -0.73 1.20 -1.32
H14 -0.31 -1.95 0.19
H15 -2.11 -1.99 -0.04

Forces:
N1 1.65 -0.55 0.16
C2 0.01 -1.57 -0.67
C3 -1.43 0.36 0.93
C4 0.56 -0.50 -0.82
S5 0.14 0.14 -0.19
C6 0.41 0.75 -0.02
F7 -0.17 -0.31 1.03
H8 0.16 0.04 0.19
H9 -1.52 0.50 0.25
H10 -0.03 0.68 0.30
H11 0.27 0.50 -0.21
H12 0.16 -0.20 -0.44
H13 0.05 -0.02 0.21
H14 -0.43 0.16 -0.45
H15 0.17 0.03 -0.26

Bond to hydrogen, length, relaxed length, force on H away from its neighbour:
N1–H8 1.02 1.01 0.14
N1–H9 1.06 1.02 -1.61
C2–H10 1.12 1.09 -0.72
C2–H11 1.08 1.10 0.60
C3–H12 1.11 1.09 -0.43
C3–H13 1.09 1.09 -0.21
C6–H14 1.11 1.09 -0.60
C6–H15 1.09 1.09 -0.21

C[Si](C)(C)c1cccc(/C=C/OC(F)(F)F)c1

Energy above the relaxed shape: 1.49 eV

Positions:
C1 -2.72 0.84 0.30
Si2 -1.53 1.82 -0.56
C3 -2.27 1.83 -2.27
C4 -1.37 3.58 0.06
C5 0.18 1.05 -0.64
C6 1.17 1.62 -1.46
C7 2.45 1.08 -1.51
C8 2.76 -0.05 -0.76
C9 1.79 -0.65 0.05
C10 2.15 -1.85 0.81
C11 1.27 -2.73 1.29
O12 1.73 -3.81 2.03
C13 0.83 -4.79 2.23
F14 -0.25 -4.37 2.88
F15 1.41 -5.73 2.94
F16 0.41 -5.33 1.08
C17 0.52 -0.08 0.11
H18 -2.72 -0.19 0.27
H19 -3.59 1.28 0.67
H20 -2.18 0.81 1.62
H21 -2.39 0.81 -2.65
H22 -3.25 2.31 -2.27
H23 -1.63 2.37 -2.97
H24 -0.73 4.17 -0.60
H25 -0.93 3.61 1.05
H26 -2.34 4.07 0.10
H27 0.95 2.50 -2.05
H28 3.21 1.53 -2.14
H29 3.75 -0.48 -0.80
H30 3.21 -2.05 0.97
H31 0.20 -2.67 1.16
H32 -0.22 -0.51 0.77

Forces:
C1 2.60 0.00 6.09
Si2 0.64 0.89 -1.67
C3 0.42 0.36 -0.42
C4 -0.09 -0.12 0.19
C5 -0.09 -0.13 0.18
C6 -0.03 0.05 -0.01
C7 -0.01 -0.03 0.02
C8 0.01 0.01 0.01
C9 0.01 0.00 -0.02
C10 -0.03 -0.03 0.01
C11 0.02 0.03 -0.01
O12 0.02 0.00 0.00
C13 -0.01 -0.02 0.02
F14 0.00 0.00 0.00
F15 0.00 0.02 -0.02
F16 0.00 -0.01 0.00
C17 0.03 0.01 -0.02
H18 -0.49 -1.87 -0.85
H19 -1.89 0.60 -0.17
H20 -1.02 0.26 -3.26
H21 0.02 -0.01 0.05
H22 0.00 0.00 0.05
H23 -0.07 0.01 -0.17
H24 0.00 -0.06 -0.02
H25 0.00 0.02 0.01
H26 0.00 0.01 -0.01
H27 -0.01 0.01 -0.01
H28 -0.01 0.00 0.00
H29 -0.01 0.00 0.00
H30 -0.01 0.00 0.00
H31 0.01 0.00 0.00
H32 -0.02 0.00 0.02

Bond to hydrogen, length, relaxed length, force on H away from its neighbour:
C1–H18 1.03 1.09 1.89
C1–H19 1.04 1.09 1.77
C1–H20 1.43 1.09 -3.41
C3–H21 1.10 1.10 -0.01
C3–H22 1.09 1.09 0.00
C3–H23 1.09 1.09 0.07
C4–H24 1.09 1.09 -0.02
C4–H25 1.08 1.08 0.01
C4–H26 1.09 1.09 0.00
C6–H27 1.08 1.08 0.02
C7–H28 1.08 1.08 -0.01
C8–H29 1.08 1.08 -0.01
C10–H30 1.09 1.09 -0.01
C11–H31 1.08 1.08 -0.01
C17–H32 1.08 1.08 0.03

c1ccc([C@@H]2N[C@@H]2[C@H]2CO2)cc1

Energy above the relaxed shape: 9.29 eV

Positions:
C1 -0.12 1.21 -2.79
C2 -1.17 1.58 -2.00
C3 -1.01 1.71 -0.64
C4 0.22 0.95 -0.02
C5 0.31 0.69 1.18
N6 1.11 -0.07 1.88
C7 -0.08 -0.38 2.35
C8 -0.70 -1.58 1.45
C9 -0.02 -2.41 0.72
O10 -0.27 -2.83 1.95
C11 1.19 0.47 -0.99
C12 1.01 0.55 -2.32
H13 -0.29 1.30 -3.96
H14 -2.02 2.06 -2.25
H15 -1.75 2.01 0.07
H16 0.30 1.71 1.88
H17 1.80 0.30 2.88
H18 -0.45 -0.09 3.15
H19 -1.92 -1.52 1.16
H20 1.02 -2.15 0.48
H21 -0.74 -2.90 -0.22
H22 1.89 -0.11 -0.66
H23 1.50 0.08 -2.93

Forces:
C1 -0.01 -0.97 -4.57
C2 1.28 1.43 2.87
C3 4.09 -3.88 2.34
C4 -2.76 3.41 -17.03
C5 -1.85 5.73 16.11
N6 11.40 -3.29 5.78
C7 -2.37 -4.74 -10.77
C8 -7.61 6.24 6.61
C9 3.41 -4.22 -9.55
O10 -0.92 -1.83 2.43
C11 -4.37 2.05 1.79
C12 -6.56 5.64 4.34
H13 0.44 -0.31 2.50
H14 -2.41 1.01 -2.04
H15 -0.47 0.34 0.03
H16 -1.05 -1.45 -1.89
H17 -2.13 -0.73 -4.52
H18 -3.29 2.33 6.60
H19 3.25 0.16 1.28
H20 -0.19 -0.59 -0.29
H21 2.46 1.04 2.37
H22 3.79 -2.76 1.94
H23 5.88 -4.59 -6.34

Bond to hydrogen, length, relaxed length, force on H away from its neighbour:
C1–H13 1.19 1.08 -2.55
C2–H14 1.01 1.08 3.02
C3–H15 1.07 1.08 0.44
C5–H16 1.24 1.08 -2.26
N6–H17 1.27 1.02 -4.93
C7–H18 0.93 1.08 7.73
C8–H19 1.26 1.09 -3.45
C9–H20 1.10 1.07 -0.26
C9–H21 1.28 1.08 -3.52
C11–H22 0.97 1.08 5.06
C12–H23 0.91 1.08 9.76

O=P(O)(O)Oc1cccc(OC(F)(F)F)c1

Energy above the relaxed shape: 0.39 eV

Positions:
O1 0.22 -3.52 -1.30
P2 0.74 -2.27 -1.83
O3 0.92 -2.23 -3.40
O4 2.14 -1.82 -1.27
O5 -0.10 -1.01 -1.75
C6 -0.44 -0.51 -0.34
C7 -1.07 -1.33 0.58
C8 -1.38 -0.79 1.82
C9 -1.08 0.53 2.13
C10 -0.45 1.32 1.17
O11 -0.19 2.62 1.59
C12 0.33 3.52 0.74
F13 -0.42 3.70 -0.34
F14 1.55 3.18 0.32
F15 0.43 4.66 1.38
C16 -0.11 0.81 -0.08
H17 0.43 -2.94 -3.82
H18 2.61 -2.55 -0.87
H19 -1.29 -2.35 0.33
H20 -1.87 -1.41 2.56
H21 -1.32 0.96 3.09
H22 0.38 1.40 -0.83

Forces:
O1 0.00 -0.10 0.19
P2 1.25 -1.77 -0.83
O3 0.28 -0.58 -0.52
O4 0.11 -0.06 0.16
O5 -2.34 3.42 3.79
C6 0.36 -0.56 -1.86
C7 0.10 -0.21 -0.45
C8 0.01 0.08 0.03
C9 0.01 0.00 -0.03
C10 -0.02 0.02 0.06
O11 -0.01 -0.08 -0.01
C12 0.04 0.08 -0.08
F13 0.00 -0.02 0.02
F14 -0.02 -0.02 0.02
F15 0.00 -0.01 0.02
C16 0.12 -0.22 -0.45
H17 0.10 0.02 0.00
H18 0.01 0.01 0.00
H19 0.00 -0.01 0.01
H20 0.01 -0.01 -0.03
H21 0.00 -0.01 -0.02
H22 0.00 0.03 0.00

Bond to hydrogen, length, relaxed length, force on H away from its neighbour:
O3–H17 0.96 0.96 -0.07
O4–H18 0.96 0.96 0.00
C7–H19 1.07 1.07 0.01
C8–H20 1.08 1.08 -0.02
C9–H21 1.08 1.08 -0.02
C16–H22 1.07 1.07 0.02